Vibrations, computed (gas phase, harmonic)

COC(=O)[C@@H]1CC[C@H](C#N)[C@@H](C(=O)O)C1, C10H13NO4

Vibrational wavenumbers, cm⁻¹: 21, 39, 55, 89, 105, 131, 138, 156, 200, 226, 275, 297, 302, 327, 392, 424, 430, 463, 492, 558, 603, 638, 664, 706, 744, 789, 825, 844, 850, 916, 937, 957, 968, 1020, 1063, 1066, 1093, 1123, 1146, 1167, 1182, 1186, 1208, 1222, 1244, 1276, 1288, 1305, 1335, 1338, 1347, 1369, 1380, 1389, 1420, 1423, 1480, 1493, 1497, 1502, 1508, 1509, 1796, 1808, 2289, 3025, 3047, 3054, 3057, 3063, 3066, 3089, 3104, 3115, 3131, 3149, 3182, 3768
Zero-point energy: 597.4 kJ/mol
Entropy at 298.15 K (vibrations below 60 cm^-1 counted as 60): 507.7 J/(mol K)
Rotational constants (GHz): 0.801, 0.445, 0.340

COC(=O)[C@@H]1CC[C@H](C#N)[C@H](C(=O)O)C1, C10H13NO4

Vibrational wavenumbers, cm⁻¹: 25, 34, 60, 94, 102, 126, 154, 159, 183, 218, 270, 295, 305, 327, 359, 400, 427, 446, 501, 584, 598, 648, 660, 688, 745, 776, 817, 833, 879, 920, 943, 954, 977, 1019, 1059, 1078, 1105, 1120, 1149, 1174, 1186, 1190, 1210, 1224, 1245, 1268, 1283, 1314, 1331, 1339, 1347, 1376, 1380, 1391, 1411, 1421, 1480, 1493, 1495, 1497, 1508, 1509, 1796, 1815, 2292, 3019, 3024, 3039, 3046, 3065, 3067, 3091, 3103, 3112, 3130, 3150, 3182, 3768
Zero-point energy: 597.0 kJ/mol
Entropy at 298.15 K (vibrations below 60 cm^-1 counted as 60): 508.9 J/(mol K)
Rotational constants (GHz): 1.047, 0.359, 0.312